## Isomers, calculated (isolated molecules, 298.15 K, machine-learned potential, ±0.2 kcal/mol)

### C6H12O3

{"isomer": "CO[C@H](O)/C=C\\CCO", "relative_enthalpy_kcal_per_mol": 0.5}
{"isomer": "CO[C@H](O)/C=C/CCO", "relative_enthalpy_kcal_per_mol": 0.0}

### C8H9NO4

{"isomer": "CC(=O)C[C@H]1C(=O)NC(=O)[C@@H]1C=O", "relative_enthalpy_kcal_per_mol": 0.0}
{"isomer": "CC(=O)C[C@H]1C(=O)NC(=O)[C@H]1C=O", "relative_enthalpy_kcal_per_mol": 0.8}